Enthalpies of isomers of C10H13N3 (calculated, isolated molecules, 298.15 K, machine-learned potential, ±0.6 kcal/mol)

| isomer | relative enthalpy (kcal/mol) |
| --- | --- |
| N#C[C@H](CN)Cc1ccc(N)cc1 | 6.3 |
| NCc1cc2cccc(CN)c2[nH]1 | 0.0 |